# Computed bond lengths and angles (isolated molecules, atoms numbered as in the SMILES, hydrogens last)

## CS(=O)(=O)[N@]1C[C@H]1B(O)O

bond: length (Å)
- C1-S2: 1.758
- S2=O3: 1.425
- S2=O4: 1.433
- S2-N5: 1.669
- N5-C6: 1.467
- C6-C7: 1.489
- C7-B8: 1.570
- B8-O9: 1.355
- B8-O10: 1.357
- C7-N5: 1.493

angle: value (degrees)
- C1-S2-O3: 109.4
- C1-S2-O4: 108.6
- C1-S2-N5: 100.0
- O3-S2-O4: 119.8
- O3-S2-N5: 106.5
- O4-S2-N5: 110.8
- S2-N5-C6: 116.6
- S2-N5-C7: 113.8
- C6-N5-C7: 60.4
- N5-C6-C7: 60.7
- C6-C7-B8: 120.7
- C6-C7-N5: 58.9
- B8-C7-N5: 113.0
- C7-B8-O9: 118.8

## BrC1COOC1

bond: length (Å)
- Br1-C2: 1.940
- C2-C3: 1.530
- C3-O4: 1.419
- O4-O5: 1.458
- O5-C6: 1.418
- C6-C2: 1.531

angle: value (degrees)
- Br1-C2-C3: 113.8
- Br1-C2-C6: 111.5
- C3-C2-C6: 101.3
- C2-C3-O4: 104.8
- C3-O4-O5: 101.4
- O4-O5-C6: 101.1
- O5-C6-C2: 103.8

## CSCS(=O)(=O)NCN(C)C

bond: length (Å)
- C1-S2: 1.803
- S2-C3: 1.791
- C3-S4: 1.789
- S4=O5: 1.428
- S4=O6: 1.428
- S4-N7: 1.619
- N7-C8: 1.478
- C8-N9: 1.432
- N9-C10: 1.455
- N9-C11: 1.452

angle: value (degrees)
- C1-S2-C3: 100.6
- S2-C3-S4: 114.2
- C3-S4-O5: 106.2
- C3-S4-O6: 107.5
- C3-S4-N7: 106.1
- O5-S4-O6: 121.5
- O5-S4-N7: 107.6
- O6-S4-N7: 107.0
- S4-N7-C8: 121.3
- N7-C8-N9: 114.3
- C8-N9-C10: 112.3
- C8-N9-C11: 112.3
- C10-N9-C11: 111.2

## O=C(O[C@H]1CCCN1)[C@@H]1CCC[C@H]2CCN[C@@H]21

bond: length (Å)
- O1=C2: 1.211
- C2-O3: 1.338
- O3-C4: 1.474
- C4-C5: 1.524
- C5-C6: 1.545
- C6-C7: 1.532
- C7-N8: 1.464
- C2-C9: 1.516
- C9-C10: 1.540
- C10-C11: 1.530
- C11-C12: 1.531
- C12-C13: 1.517
- C13-C14: 1.528
- C14-C15: 1.558
- C15-N16: 1.478
- N16-C17: 1.458
- N8-C4: 1.419
- C17-C9: 1.519
- C17-C13: 1.528

angle: value (degrees)
- O1-C2-O3: 122.9
- O1-C2-C9: 125.8
- O3-C2-C9: 111.3
- C2-O3-C4: 115.9
- O3-C4-C5: 109.7
- O3-C4-N8: 108.5
- C5-C4-N8: 104.1
- C4-C5-C6: 104.5
- C5-C6-C7: 104.5
- C6-C7-N8: 102.0
- C7-N8-C4: 106.6
- C2-C9-C10: 111.8
- C2-C9-C17: 113.7
- C10-C9-C17: 107.4